Bond strengths, calculated (gas phase, 298.15 K, some bonds left out, ±1.9 kJ/mol):

C#CCC1=CCC1

| bond | radicals formed | bond dissociation enthalpy (kJ/mol) |
| --- | --- | --- |
| C-H | C#C[CH]C1=CCC1 + [H] (hydrogen atom) | 323.6 |
| C-H | C#CCC1=CC[CH]1 + [H] (hydrogen atom) | 382.3 |
| C-H | C#CCC1=C[CH]C1 + [H] (hydrogen atom) | 383.7 |
| C-C | C#C[CH2] + [C]1=CCC1 | 384.5 |
| C-C | [C]#C + [CH2]C1=CCC1 | 457.0 |
| C-H | C#CCC1=[C]CC1 + [H] (hydrogen atom) | 467.9 |
| C-H | [C]#CCC1=CCC1 + [H] (hydrogen atom) | 557.5 |

CC=CC(F)F

| bond | radicals formed | bond dissociation enthalpy (kJ/mol) |
| --- | --- | --- |
| C-H | [CH2]C=CC(F)F + [H] (hydrogen atom) | 369.2 |
| C-H | CC=C[C](F)F + [H] (hydrogen atom) | 383.5 |
| C-C | [CH3] (methyl radical) + [CH]=CC(F)F | 431.6 |
| C-C | [CH]=CC + F[CH]F | 443.2 |
| C-F | CC=C[CH]F + [F] (fluorine atom) | 443.7 |
| C-H | C[C]=CC(F)F + [H] (hydrogen atom) | 454.2 |
| C-H | CC=[C]C(F)F + [H] (hydrogen atom) | 471.7 |

COCCN=C=O

| bond | radicals formed | bond dissociation enthalpy (kJ/mol) |
| --- | --- | --- |
| C-C | [CH2]OC + [CH2]N=C=O | 342.7 |
| C-O | [CH3] (methyl radical) + [O]CCN=C=O | 355.8 |
| C-O | C[O] (methoxy radical) + [CH2]CN=C=O | 366.9 |
| C-N | [CH2]COC + [N]=C=O | 390.7 |
| C-H | COC[CH]N=C=O + [H] (hydrogen atom) | 391.1 |
| C-H | CO[CH]CN=C=O + [H] (hydrogen atom) | 402.5 |
| C-H | [CH2]OCCN=C=O + [H] (hydrogen atom) | 405.4 |

Nc1[nH]ncc1NO

| bond | radicals formed | bond dissociation enthalpy (kJ/mol) |
| --- | --- | --- |
| N-O | [NH]c1cn[nH]c1N + [OH] (hydroxyl radical) | 182.4 |
| O-H | Nc1[nH]ncc1N[O] + [H] (hydrogen atom) | 294.6 |
| N-H | Nc1[nH]ncc1[N]O + [H] (hydrogen atom) | 300.6 |
| N-H | [NH]c1[nH]ncc1NO + [H] (hydrogen atom) | 340.9 |
| C-N | Nc1[c]cn[nH]1 + [NH]O | 374.0 |
| N-H | NC1=C(NO)C=N[N]1 + [H] (hydrogen atom) | 377.5 |
| C-N | [NH2] (amino radical) + ONc1[c][nH]nc1 | 464.9 |
| C-H | Nc1[nH]n[c]c1NO + [H] (hydrogen atom) | 487.5 |

COC(O)(S)C[N+](=O)[O-]

| bond | radicals formed | bond dissociation enthalpy (kJ/mol) |
| --- | --- | --- |
| C-N | [CH2]C(O)(S)OC + O=[N+][O-] | 260.8 |
| C-S | CO[C](O)C[N+](=O)[O-] + [SH] (sulfanyl radical) | 297.0 |
| C-O | [CH3] (methyl radical) + [O]C(O)(S)C[N+](=O)[O-] | 354.7 |
| C-O | C[O] (methoxy radical) + O=[N+]([O-])C[C](O)S | 357.1 |
| C-C | CO[C](O)S + [CH2][N+](=O)[O-] | 361.4 |
| S-H | COC(O)([S])C[N+](=O)[O-] + [H] (hydrogen atom) | 375.1 |
| C-O | CO[C](S)C[N+](=O)[O-] + [OH] (hydroxyl radical) | 398.2 |
| C-H | [CH2]OC(O)(S)C[N+](=O)[O-] + [H] (hydrogen atom) | 413.3 |
| C-H | COC(O)(S)[CH][N+](=O)[O-] + [H] (hydrogen atom) | 416.5 |

CSCC(C)[N+](=O)[O-]

| bond | radicals formed | bond dissociation enthalpy (kJ/mol) |
| --- | --- | --- |
| C-N | C[CH]CSC + O=[N+][O-] | 253.6 |
| C-S | C[S] + [CH2]C(C)[N+](=O)[O-] | 308.3 |
| C-S | [CH3] (methyl radical) + CC(C[S])[N+](=O)[O-] | 310.4 |
| C-C | [CH2]SC + C[CH][N+](=O)[O-] | 328.5 |
| C-C | CSC[CH][N+](=O)[O-] + [CH3] (methyl radical) | 362.4 |
| C-H | CSC[C](C)[N+](=O)[O-] + [H] (hydrogen atom) | 384.0 |
| C-H | CS[CH]C(C)[N+](=O)[O-] + [H] (hydrogen atom) | 385.0 |
| C-H | [CH2]SCC(C)[N+](=O)[O-] + [H] (hydrogen atom) | 393.9 |
| C-H | [CH2]C(CSC)[N+](=O)[O-] + [H] (hydrogen atom) | 430.8 |